## Enthalpies of homolysis (computed, isolated molecules, 298.15 K, from a machine-learned potential, ±2 kJ/mol)

### OB(O)N=CC=Cc1ccccc1

bond,radicals formed,enthalpy of homolysis (kJ/mol)
C-H,OB(O)N=[C]C=Cc1ccccc1 + [H] (hydrogen atom),365.9
C-C,[CH]=NB(O)O + [CH]=Cc1ccccc1,426.4
C-H,OB(O)N=CC=[C]c1ccccc1 + [H] (hydrogen atom),441.0
B-N,O[B]O + [N]=CC=Cc1ccccc1,446.7
C-H,OB(O)N=C[C]=Cc1ccccc1 + [H] (hydrogen atom),450.2
O-H,[O]B(O)N=CC=Cc1ccccc1 + [H] (hydrogen atom),468.5
C-H,OB(O)N=CC=Cc1[c]cccc1 + [H] (hydrogen atom),470.3
C-H,OB(O)N=CC=Cc1c[c]ccc1 + [H] (hydrogen atom),471.8
C-H,OB(O)N=CC=Cc1cc[c]cc1 + [H] (hydrogen atom),472.9
C-C,[CH]=CC=NB(O)O + [c]1ccccc1 (phenyl radical),496.0
B-O,[OH] (hydroxyl radical) + O[B]N=CC=Cc1ccccc1,531.9

### CCc1cccc(S(C)(=O)=O)c1

bond,radicals formed,enthalpy of homolysis (kJ/mol)
C-S,CCc1cccc([S](=O)=O)c1 + [CH3] (methyl radical),300.0
C-C,[CH3] (methyl radical) + [CH2]c1cccc(S(C)(=O)=O)c1,326.8
C-S,CCc1c[c]ccc1 + C[S](=O)=O,348.5
C-H,C[CH]c1cccc(S(C)(=O)=O)c1 + [H] (hydrogen atom),366.7
C-H,[CH2]Cc1cccc(S(C)(=O)=O)c1 + [H] (hydrogen atom),426.5
C-C,[CH2]C (ethyl radical) + CS(=O)(=O)c1c[c]ccc1,431.7
C-H,[CH2]S(=O)(=O)c1cccc(CC)c1 + [H] (hydrogen atom),436.4
C-H,CCc1[c]ccc(S(C)(=O)=O)c1 + [H] (hydrogen atom),472.2
C-H,CCc1c[c]cc(S(C)(=O)=O)c1 + [H] (hydrogen atom),472.9
C-H,CCc1[c]c(S(C)(=O)=O)ccc1 + [H] (hydrogen atom),477.9
C-H,CCc1cc[c]c(S(C)(=O)=O)c1 + [H] (hydrogen atom),479.9

### C=CC=C(C(=O)O)C(=O)C=C

bond,radicals formed,enthalpy of homolysis (kJ/mol)
C-C,C=CC=C([C]=O)C(=O)O + [CH]=C (vinyl radical),362.1
C-C,C=CC=[C]C(=O)O + C=C[C]=O,398.8
C-H,C=[C]C=C(C(=O)O)C(=O)C=C + [H] (hydrogen atom),414.9
C-H,C=C[C]=C(C(=O)O)C(=O)C=C + [H] (hydrogen atom),421.4
C-C,C=CC=[C]C(=O)C=C + O=[C]O,424.8
C-H,C=[C]C(=O)C(=CC=C)C(=O)O + [H] (hydrogen atom),446.9
C-O,C=CC=C([C]=O)C(=O)C=C + [OH] (hydroxyl radical),453.3
O-H,C=CC=C(C([O])=O)C(=O)C=C + [H] (hydrogen atom),464.1
C-H,[CH]=CC(=O)C(=CC=C)C(=O)O + [H] (hydrogen atom),467.4
C-H,[CH]=CC=C(C(=O)O)C(=O)C=C + [H] (hydrogen atom),471.9
C-C,[CH]=C (vinyl radical) + [CH]=C(C(=O)O)C(=O)C=C,484.8